## Calculated electron affinities of radicals (gas phase, 298.15 K, ±1.9 kJ/mol)

| radical | anion | electron affinity (kJ/mol) |
| --- | --- | --- |
| Cc1ccc([CH]C=O)cc1 | Cc1ccc([CH-]C=O)cc1 | 198.5 |
| O=C[C]1CCN(S)C1 | O=C[C-]1CCN(S)C1 | 182.7 |
| O=CC1CCN([S])C1 | O=CC1CCN([S-])C1 | 158.7 |